# Calculated enthalpies of isomers of C17H17ClN2O2 (gas phase, 298.15 K, ±4 kJ/mol)

{"isomer": "O=C(N/C(Cl)=C\\c1ccccc1)Nc1cccc(CCO)c1", "enthalpy_above_the_lowest_of_these_kj_per_mol": 0}
{"isomer": "O=C(Oc1ccc(Cl)[nH]1)c1ccc2c(c1)[C@H]1CCC[C@H]1CN2", "enthalpy_above_the_lowest_of_these_kj_per_mol": 7}
{"isomer": "CC(C)c1cc(Oc2c(Cl)n[nH]c2CO)cc2ccccc12", "enthalpy_above_the_lowest_of_these_kj_per_mol": 111}